Calculated isomers (gas phase, 298.15 K)

**C11H9NO (±0.2 kcal/mol)**

isomer: ΔH relative to the lowest isomer listed (kcal/mol)
- C/C(=C\C=O)c1ccc(C#N)cc1: 0.0
- C/C(=C/C=O)c1ccc(C#N)cc1: 0.3

**C11H18O2 (±0.2 kcal/mol)**

- COC(=O)[C@@H]1CCC[C@H](C2CC2)C1: 0.0
- COC(=O)[C@@H]1CCC[C@@H](C2CC2)C1: 1.5

**C10H13N3O3Si (±0.7 kcal/mol)**

- C[Si](C)(C)c1c[nH]c(OC(=O)c2conn2)c1: 0.0
- COc1cc(C#N)nc([N+](=O)[O-])c1[Si](C)(C)C: 36.0

**C9H9ClN2 (±0.5 kcal/mol)**

- N#Cc1ccc([C@@H](N)CCl)cc1: 0.0
- C[C@@](N)(C#N)c1ccc(Cl)cc1: 1.7

**C13H20BF2NO6 (±0.3 kcal/mol)**

- NC(=O)[C@@H]1C[C@]2(O)CCOCC[C@@]2(B(O)O)[C@@]1(C=O)CC(F)F: 0.0
- NC(=O)[C@@H]1C[C@]2(O)CCOCC[C@@]2(B(O)O)[C@]1(C=O)CC(F)F: 1.0
- NC(=O)[C@@H]1C[C@@]2(O)CCOCC[C@@]2(B(O)O)[C@]1(C=O)CC(F)F: 2.6
- NC(=O)[C@@H]1C[C@@]2(O)CCOCC[C@]2(B(O)O)[C@@]1(C=O)CC(F)F: 4.2

**C15H20 (±0.2 kcal/mol)**

- CC(C)(C)/C=C/C=C/Cc1ccccc1: 0.0
- CC(C)(C)/C=C/C=C\Cc1ccccc1: 1.1
- CC(C)(C)/C=C\C=C\Cc1ccccc1: 3.2
- CC(C)(C)/C=C\C=C/Cc1ccccc1: 5.4

**C11H11F3N8O2 (±0.3 kcal/mol)**

- O=C(n1cnnn1)[C@@]12C[C@@H](C(F)(F)F)C[C@@H]1[C@@H](NO)c1nn[nH]c12: 0.0
- O=C(n1cnnn1)[C@@]12C[C@@H](C(F)(F)F)C[C@@H]1[C@H](NO)c1nn[nH]c12: 1.1
- O=C(n1cnnn1)[C@@]12C[C@H](C(F)(F)F)C[C@@H]1[C@H](NO)c1nn[nH]c12: 2.1
- O=C(n1cnnn1)[C@@]12C[C@@H](C(F)(F)F)C[C@H]1[C@H](NO)c1nn[nH]c12: 14.3

**C8H11NO2 (±0.2 kcal/mol)**

- COCC/N=C/c1ccco1: 0.0
- COCC/N=C\c1ccco1: 3.3